Calculated positions (Å), displacements from the relaxed shape (Å), forces (eV/Å, ±0.009) and work on the way back, half of force times distance (eV), distorted molecules. Atoms in the order of the SMILES, hydrogens last

C=CC/C=C\C=C/[Si](C)(C)C

{"atoms": ["C", "C", "C", "C", "C", "C", "C", "Si", "C", "C", "C", "H", "H", "H", "H", "H", "H", "H", "H", "H", "H", "H", "H", "H", "H", "H", "H", "H", "H"],
 "positions": [[-2.065, -1.32, -5.066], [-1.355, -1.093, -3.882], [-2.118, -1.015, -2.541], [-1.229, 0.326, -1.85], [-0.687, 0.25, -0.727], [-0.18, -1.097, 0.199], [0.655, -0.997, 1.223], [1.379, 0.401, 1.951], [2.18, 1.297, 1.057], [2.312, -0.376, 3.613], [-0.049, 1.469, 2.899], [-3.072, -0.952, -4.932], [-1.514, -1.056, -5.87], [-0.524, -1.491, -3.82], [-3.248, -0.726, -2.718], [-1.837, -1.912, -2.01], [-1.616, 1.21, -2.153], [-0.304, 1.241, 0.034], [-0.631, -1.866, -0.213], [0.724, -1.882, 1.725], [2.799, 2.232, 1.667], [3.24, 0.777, 0.965], [1.947, 2.071, 0.337], [1.261, -0.775, 4.204], [2.669, 0.574, 4.198], [3.097, -1.031, 3.34], [0.245, 2.256, 3.362], [-0.717, 2.052, 1.726], [-0.716, 1.026, 3.434]],
 "displacements": [[0.019, -0.311, -0.118], [0.064, 0.024, -0.083], [-0.076, -0.063, -0.099], [0.221, 0.107, -0.137], [-0.019, 0.068, -0.105], [0.057, -0.083, 0.115], [0.125, 0.019, 0.029], [0.158, -0.046, -0.183], [-0.208, -0.149, -0.009], [0.147, -0.125, 0.027], [0.109, -0.074, 0.137], [0.075, -0.15, 0.029], [0.076, 0.075, 0.03], [-0.17, -0.17, -0.006], [-0.132, 0.068, -0.153], [0.078, -0.044, -0.144], [0.055, 0.022, -0.007], [0.014, 0.112, 0.262], [-0.071, 0.098, 0.114], [-0.04, 0.117, 0.128], [-0.034, -0.026, 0.023], [0.043, -0.044, 0.279], [0.066, 0.184, 0.129], [-0.252, 0.071, -0.023], [0.071, 0.03, 0.003], [0.117, -0.137, 0.089], [0.003, -0.099, -0.009], [0.011, 0.065, -0.22], [0.138, 0.054, 0.057]],
 "forces": [[-0.012, 2.454, 4.947], [-10.81, 0.367, -1.178], [2.071, 3.546, -1.396], [-4.845, -4.355, -3.466], [5.976, -0.194, 9.954], [-0.035, 6.874, -2.006], [-1.943, -0.644, -2.195], [-8.228, -6.222, 13.865], [13.42, 11.796, -6.845], [-4.019, 3.19, 0.267], [1.408, -1.272, -10.3], [-0.455, -0.38, -0.833], [1.278, -0.293, -3.269], [8.763, -2.698, 0.645], [2.398, -0.78, 0.814], [-0.707, -0.096, 0.561], [-0.732, 2.686, -1.482], [-1.309, -2.509, -2.957], [-1.812, -4.288, -1.18], [0.628, -2.485, 1.4], [-1.895, -2.375, -0.316], [-1.982, 0.687, -1.129], [-0.316, -1.011, -1.134], [3.418, 0.549, -1.506], [-0.431, -1.956, -0.88], [0.534, -1.037, 0.391], [2.388, 5.213, 2.854], [1.592, -1.637, 3.5], [-4.342, -3.13, 2.874]],
 "work": [[0.674], [0.293], [0.121], [0.531], [0.586], [0.402], [0.159], [1.776], [2.244], [0.491], [0.582], [0.001], [0.011], [0.517], [0.247], [0.066], [-0.015], [0.537], [0.213], [0.068], [-0.059], [0.215], [0.177], [0.394], [0.046], [-0.12], [0.267], [0.429], [0.302]]}

Sum of the work: 11.155 eV. Energy above the relaxed shape: 11.487 eV

O=[N+]([O-])/C=C\P

{"atoms": ["O", "N", "O", "C", "C", "P", "H", "H", "H", "H"],
 "positions": [[1.729, 0.626, 0.142], [1.003, 0.605, 1.132], [1.295, 1.067, 2.226], [-0.294, -0.024, 1.011], [-0.435, -0.383, -0.158], [0.15, -0.669, -1.725], [-0.831, -0.028, 1.944], [-1.701, -0.997, -0.101], [0.402, 0.688, -1.984], [-1.026, -0.744, -2.502]],
 "displacements": [[0.0, 0.0, 0.0], [0.0, 0.0, 0.0], [0.0, 0.0, 0.0], [0.0, 0.0, 0.0], [0.292, 0.141, -0.013], [0.0, 0.0, 0.0], [0.0, 0.0, 0.0], [0.0, 0.0, 0.0], [0.0, 0.0, 0.0], [0.0, 0.0, 0.0]],
 "forces": [[0.111, 0.112, 0.135], [0.932, 0.751, 1.406], [0.225, 0.148, 0.095], [2.87, 2.678, 5.283], [-9.11, -5.31, -4.164], [1.647, 0.249, -2.06], [-0.254, -0.209, -0.268], [3.451, 1.584, -0.405], [0.301, -0.064, -0.414], [-0.172, 0.061, 0.389]],
 "work": [[0.0], [0.0], [0.0], [0.0], [1.677], [0.0], [0.0], [0.0], [0.0], [0.0]]}

Sum of the work: 1.677 eV. Energy above the relaxed shape: 2.093 eV